Conformers of COC[C@@](N)(C#N)CP(C)C, computed (isolated molecules, atoms numbered as in the SMILES, hydrogens last, machine-learned potential, ±0.1 kcal/mol)

conformer: shape | ΔE (kcal/mol)
- 1: C1-O2-C3-C4 178°; O2-C3-C4-N5 -59°; C3-C4-N5-H17 59°; C3-C4-C8-P9 -180°; C4-C8-P9-C10 -161° | 0.00
- 2: C1-O2-C3-C4 -178°; O2-C3-C4-N5 -58°; C3-C4-N5-H17 55°; C3-C4-C8-P9 -62°; C4-C8-P9-C10 -94° | 0.84
- 3: C1-O2-C3-C4 -178°; O2-C3-C4-N5 -59°; C3-C4-N5-H17 52°; C3-C4-C8-P9 170°; C4-C8-P9-C10 -102° | 1.48
- 4: C1-O2-C3-C4 -180°; O2-C3-C4-N5 177°; C3-C4-N5-H17 63°; C3-C4-C8-P9 58°; C4-C8-P9-C10 -169° | 1.77
- 5: C1-O2-C3-C4 -177°; O2-C3-C4-N5 68°; C3-C4-N5-H17 -176°; C3-C4-C8-P9 -178°; C4-C8-P9-C10 96° | 2.58